Geometry, computed (isolated molecules, Å, at the energy minimum):

28
C10H13N3O2
H -1.81 -0.92 0.56
H -1.69 1.56 0.71
H -1.15 3.78 1.62
H -2.29 -2.64 -1.17
C -1.42 -2.01 -1.24
C 0.86 -0.43 -1.47
C 0.59 -1.38 -2.45
H 1.87 -1.21 0.89
H -0.60 2.45 -0.33
C -0.68 1.95 0.64
C 0.01 -0.25 -0.39
H 0.56 3.35 1.69
C -1.14 -1.05 -0.28
C -0.55 -2.16 -2.31
H -0.79 3.04 3.78
O -0.05 -3.29 -4.25
H 1.24 -1.52 -3.30
N -0.84 -3.17 -3.33
C 2.18 -0.35 1.50
C 0.29 0.79 0.64
N -0.75 2.33 3.05
O -1.86 -3.83 -3.19
H 1.75 0.19 -1.56
H 0.02 1.71 3.29
N 1.25 0.77 1.47
H 2.30 -0.67 2.53
C -0.46 2.95 1.76
H 3.15 -0.01 1.15

Structure: C/N=C(/CCN)c1ccc([N+](=O)[O-])cc1

25
C9H12O4
H 0.74 1.40 1.29
H -3.04 2.45 -2.25
O 2.12 -3.17 0.89
H 0.66 3.64 -0.35
H 0.27 -4.43 -0.30
C -0.00 -3.39 -0.18
H -1.17 4.45 -2.23
C -0.15 0.98 0.83
H -0.89 0.82 1.62
O 1.82 -0.81 1.90
H 2.48 -1.53 1.88
C 0.68 -1.35 1.28
C -0.67 1.94 -0.17
H -0.70 -0.78 -0.27
O -1.84 1.59 -0.79
C -0.24 3.13 -0.65
C -2.14 2.58 -1.67
C 1.03 -2.70 0.67
H -0.12 -1.51 2.01
C -1.19 3.55 -1.63
H 1.99 -0.00 -0.38
H -1.00 -3.30 0.26
O 1.17 -0.26 -0.81
H -0.02 -2.91 -1.15
C 0.19 -0.37 0.21

Structure: CC(=O)[C@@H](O)[C@H](O)Cc1ccco1